## Electron affinities of radicals, calculated (gas phase, 298.15 K, machine-learned potential, ±0.02 eV)

radical	anion	electron affinity (eV)
[CH2]C(=O)OC(=O)CC#N	[CH2-]C(=O)OC(=O)CC#N	3.026
CC(=O)OC(=O)[CH]C#N	CC(=O)OC(=O)[CH-]C#N	3.397
[CH2]C(=O)OC(=O)CC=O	[CH2-]C(=O)OC(=O)CC=O	2.859
CC(=O)OC(=O)[CH]C=O	CC(=O)OC(=O)[CH-]C=O	3.454
[CH2]C(=O)OC(=O)CCO	[CH2-]C(=O)OC(=O)CCO	2.912
CC(=O)OC(=O)[CH]CO	CC(=O)OC(=O)[CH-]CO	2.532
CC(=O)OC(=O)CC[O]	CC(=O)OC(=O)CC[O-]	2.706
[CH2]C(=O)OC(=O)CF	[CH2-]C(=O)OC(=O)CF	2.778
CC(=O)OC(=O)[CH]F	CC(=O)OC(=O)[CH-]F	2.410
[CH2]C(=O)OC(C)=O	[CH2-]C(=O)OC(C)=O	2.503
[CH2]C(=O)OCC(=O)CF	[CH2-]C(=O)OCC(=O)CF	2.334
CC(=O)O[CH]C(=O)CF	CC(=O)O[CH-]C(=O)CF	2.292
CC(=O)OCC(=O)[CH]F	CC(=O)OCC(=O)[CH-]F	2.028
[CH2]C(=O)[Si](C)(C)C	[CH2-]C(=O)[Si](C)(C)C	2.083
[CH2]C(=O)c1ccncc1	[CH2-]C(=O)c1ccncc1	2.369
CC(C)(C)[CH]C(=O)CN	CC(C)(C)[CH-]C(=O)CN	2.024
CC(C)(C)CC(=O)[CH]N	CC(C)(C)CC(=O)[CH-]N	1.206
CC(C)(C)CC(=O)C[NH]	CC(C)(C)CC(=O)C[NH-]	1.306
CC(C)(C)[CH]C(=O)O	CC(C)(C)[CH-]C(=O)O	1.795
CC(C)(C)CC([O])=O	CC(C)(C)CC(=O)[O-]	3.385
CC(C)(C)[CH]C=O	CC(C)(C)[CH-]C=O	1.872
[CH2]C(C)=O	[CH2-]C(C)=O	1.758